**Calculated conformers (isolated molecules, atoms numbered as in the SMILES, hydrogens last, from a machine-learned potential, ±0.4 kJ/mol)**

**CC(=O)[C@H]1CCN([N+](=O)[O-])C1**

conformer	shape	ΔE (kJ/mol)
1	C1-C2-C4-C5 63°; C6-N7-N8-O9 17°	0.0
2	C1-C2-C4-C5 177°; C6-N7-N8-O9 17°	0.1
3	C1-C2-C4-C5 91°; C6-N7-N8-O9 -22°	0.5
4	C1-C2-C4-C5 -80°; C6-N7-N8-O9 18°	4.8
5	C1-C2-C4-C5 162°; C6-N7-N8-O9 -150°	6.9

**CCO[C@H]1CCc2c1ccc(F)c2N**

conformer	shape	ΔE (kJ/mol)
1	C1-C2-O3-C4 -176°; C2-O3-C4-C5 179°; C11-C13-N14-H27 -20°	0.0
2	C1-C2-O3-C4 -175°; C2-O3-C4-C5 178°; C11-C13-N14-H27 24°	0.7
3	C1-C2-O3-C4 177°; C2-O3-C4-C5 72°; C11-C13-N14-H27 -23°	2.9
4	C1-C2-O3-C4 -178°; C2-O3-C4-C5 82°; C11-C13-N14-H27 -21°	4.0
5	C1-C2-O3-C4 -178°; C2-O3-C4-C5 -60°; C11-C13-N14-H27 -152°	4.7

**N#CC[N@]1C[C@H]1c1ccc([N+](=O)[O-])cc1**

conformer	shape	ΔE (kJ/mol)
1	C2-C3-N4-C5 34°; C5-C6-C7-C8 -125°; C9-C10-N11-O12 -180°	0.0
2	C2-C3-N4-C5 -84°; C5-C6-C7-C8 -126°; C9-C10-N11-O12 179°	5.9
3	C2-C3-N4-C5 151°; C5-C6-C7-C8 -126°; C9-C10-N11-O12 180°	6.1

**N#CC[N@]1C[C@@H]1c1ccc([N+](=O)[O-])cc1**

conformer	shape	ΔE (kJ/mol)
1	C2-C3-N4-C5 157°; C5-C6-C7-C8 -150°; C9-C10-N11-O12 0°	0.0
2	C2-C3-N4-C5 -84°; C5-C6-C7-C8 25°; C9-C10-N11-O12 180°	3.2

**C[C@H](S)c1c(O[C@H]2C[C@@H](F)NCN2)ccc(S)c1CCl**

conformer	shape	ΔE (kJ/mol)
1	C1-C2-S3-H25 179°; C1-C2-C4-C5 -123°; C4-C5-O6-C7 178°; C5-O6-C7-C8 168°; C15-C16-S17-H36 135°; O6 on C7 axial; F10 on C9 axial	0.0
2	C1-C2-S3-H25 -180°; C1-C2-C4-C5 -122°; C4-C5-O6-C7 -168°; C5-O6-C7-C8 159°; C15-C16-S17-H36 134°; O6 on C7 equatorial; F10 on C9 equatorial	13.8
3	C1-C2-S3-H25 50°; C1-C2-C4-C5 48°; C4-C5-O6-C7 133°; C5-O6-C7-C8 176°; C15-C16-S17-H36 -134°; O6 on C7 equatorial; F10 on C9 equatorial	13.9
4	C1-C2-S3-H25 -80°; C1-C2-C4-C5 52°; C4-C5-O6-C7 135°; C5-O6-C7-C8 178°; C15-C16-S17-H36 -133°; O6 on C7 equatorial; F10 on C9 equatorial	14.2
5	C1-C2-S3-H25 62°; C1-C2-C4-C5 54°; C4-C5-O6-C7 -171°; C5-O6-C7-C8 162°; C15-C16-S17-H36 -132°; O6 on C7 equatorial; F10 on C9 equatorial	15.0

**C[C@H]1CC[C@@H](P(C)C)C1**

conformer	shape	ΔE (kJ/mol)
1	C4-C5-P6-C7 -172°	0.0
2	C4-C5-P6-C7 -55°	4.3
3	C4-C5-P6-C7 167°	4.8